Calculated enthalpies of homolysis of CC(C)(C)C1CCCC(C=O)O1 (isolated molecules, 298.15 K, some bonds left out, ±2 kJ/mol)

bond: radicals formed, enthalpy of homolysis (kJ/mol)
C-C: CC(C)(C)C1CCC[CH]O1 + formyl radical ([CH]=O), 335.1
C-C: tert-butyl radical (C[C](C)C) + O=CC1CCC[CH]O1, 355.5
C-C: methyl radical ([CH3]) + C[C](C)C1CCCC(C=O)O1, 365.4
C-H: CC(C)(C)C1CCCC([C]=O)O1 + hydrogen atom ([H]), 375.9
C-H: CC(C)(C)[C]1CCCC(C=O)O1 + hydrogen atom ([H]), 399.1
C-H: CC(C)(C)C1C[CH]CC(C=O)O1 + hydrogen atom ([H]), 415.0
C-H: CC(C)(C)C1[CH]CCC(C=O)O1 + hydrogen atom ([H]), 418.7
C-H: CC(C)(C)C1CC[CH]C(C=O)O1 + hydrogen atom ([H]), 420.4
C-H: [CH2]C(C)(C)C1CCCC(C=O)O1 + hydrogen atom ([H]), 426.7